**Computed electron affinities of radicals (isolated molecules, 298.15 K, ±0.5 kcal/mol)**

radical: anion, electron affinity (kcal/mol)
C=C(C)CPB([O])O: C=C(C)CPB([O-])O, 65.9
CC(C)(C)C1CCC([NH])C([N+](=O)[O-])C1: CC(C)(C)C1CCC([NH-])C([N+](=O)[O-])C1, 34.7
CC(C)(C)C1=N[N]C=N1: CC(C)(C)c1nc[n-]n1, 75.6
N#C[CH]C(=O)OCBr: N#C[CH-]C(=O)OCBr, 75.1
O=C([N]CO)NCBr: O=C([N-]CO)NCBr, 77.1
[O]CNC(=O)NCBr: O=C(NC[O-])NCBr, 75.7